# Computed isomers (isolated molecules, 298.15 K)

## C11H16O (±0.9 kJ/mol)

{"isomer": "C=C(C)[C@H](C=O)/C=C/C1CCC1", "enthalpy_above_the_lowest_of_these_kj_per_mol": 0.0}
{"isomer": "C=C(C)[C@H](C=O)/C=C\\C1CCC1", "enthalpy_above_the_lowest_of_these_kj_per_mol": 2.0}

## C17H18N2O2Si (±4 kJ/mol)

{"isomer": "C[Si](C)(C)c1c(N)ccc2c(C(=O)O)cc3ccncc3c12", "enthalpy_above_the_lowest_of_these_kj_per_mol": 0.0}
{"isomer": "C[Si](C)(CC(=O)Nc1ccccc1)c1ccc(OC#N)cc1", "enthalpy_above_the_lowest_of_these_kj_per_mol": 126.9}